**Calculated heats of reaction (isolated molecules, 298.15 K, from a machine-learned potential, ±0.6 kcal/mol)**

reaction	type	heat of reaction (kcal/mol)	ΔG (kcal/mol)
NC(=O)C1CCCNC1 + water, O = ammonia, N + O=C(O)C1CCCNC1	hydrolysis of the C(=O)-N bond	2.7	2.2
NC(=O)C1CCCNC1 + chlorine, ClCl = NC(=O)C1(Cl)CCCNC1 + hydrogen chloride, Cl	chlorination of a saturated carbon	-30.5	-30.2
NC(=O)C1CCCNC1 + methane, C = CC1CCCNC1 + formamide, NC=O	exchange of groups with methane	10.4	7.5
NC(=O)C1CCCNC1 + chlorine, ClCl = NC(=O)C1CCC(Cl)NC1 + hydrogen chloride, Cl	chlorination of a saturated carbon	-35.5	-35.0